Distorted molecules, calculated positions (Å) and forces (eV/Å, ±0.009). Atoms in the order of the SMILES, hydrogens last

CC(=O)O/C=N\OC(=O)COc1ccccc1

Energy above the relaxed shape: 3.418 eV

28
positions, forces
C 2.007 -1.026 -2.047 2.426 -5.431 -0.513
C 1.217 -2.341 -1.762 -0.593 3.599 2.291
O 1.556 -3.456 -1.754 0.280 -1.717 -0.659
O 0.000 -1.890 -1.114 0.511 0.150 -0.830
C -0.872 -2.798 -0.644 0.394 2.649 0.131
N -1.916 -2.504 0.013 0.023 1.536 -0.030
O -1.949 -0.906 0.105 1.351 -5.166 -2.417
C -2.627 -0.647 1.147 -1.106 3.849 0.996
O -3.079 -1.245 2.056 -0.456 -2.047 1.046
C -2.784 0.859 1.093 -1.775 1.703 2.941
O -2.059 1.509 0.120 4.547 0.812 1.032
C -0.519 1.536 0.431 -2.547 0.175 1.073
C 0.088 0.924 1.563 -0.555 1.007 -3.464
C 1.552 0.929 1.587 -3.508 0.556 1.828
C 2.189 1.750 0.725 0.557 0.279 -2.534
C 1.461 2.329 -0.477 7.593 -0.161 3.683
C 0.183 2.371 -0.471 -5.407 -1.518 -1.562
H 2.952 -1.440 -2.546 -0.772 0.745 1.261
H 2.179 -0.464 -1.177 -0.027 0.761 0.898
H 1.585 -0.598 -2.847 -2.074 2.392 -2.354
H -0.569 -3.760 -0.811 0.091 -2.687 -0.255
H -3.856 1.138 0.875 0.946 -0.638 0.211
H -2.649 1.223 2.251 0.033 -0.522 -2.712
H -0.641 0.492 2.221 0.630 -0.637 0.696
H 1.897 0.506 2.519 0.930 -0.020 -0.291
H 3.281 1.892 0.845 -0.794 -0.061 -0.426
H 2.164 2.851 -1.112 -0.567 0.155 -0.447
H -0.355 2.737 -1.345 -0.127 0.236 0.410

CC(=O)/C=C\C=N\C(F)(F)F

Energy above the relaxed shape: 9.219 eV

17
positions, forces
C -2.851 1.386 -0.473 -7.429 9.151 -4.588
C -1.707 0.836 -0.333 10.829 -2.016 -8.572
O -1.130 0.771 -1.632 -0.473 -1.161 6.344
C -1.129 0.636 0.925 0.872 -0.959 -2.295
C -0.013 0.061 1.210 5.908 -2.850 1.871
C 1.174 -0.503 0.337 -16.304 8.906 -9.876
N 2.018 -1.049 0.793 16.386 -9.025 6.794
C 3.314 -1.689 -0.150 -8.833 20.601 -3.021
F 4.380 -1.120 0.119 2.912 2.133 0.223
F 2.743 -1.512 -1.524 1.776 1.784 0.845
F 3.291 -2.756 -0.120 0.854 -23.565 2.929
H -3.539 0.742 -0.271 -4.927 -3.772 1.874
H -3.022 2.320 0.127 0.021 -0.848 -0.326
H -3.113 1.625 -1.678 0.905 -0.360 3.437
H -1.713 0.941 1.662 -2.497 1.236 3.411
H 0.394 -0.168 2.233 -1.233 0.778 -0.458
H 0.847 -0.376 -0.779 1.233 -0.032 1.408

CS(=O)(=O)[C@@H]1C[C@@H]1/C=C/CC(=O)O

Energy above the relaxed shape: 0.438 eV

25
positions, forces
C -2.310 -1.468 1.182 -0.805 1.394 -2.372
S -2.390 0.262 1.577 -3.065 1.213 -0.835
O -3.392 0.451 2.637 1.666 -0.489 -1.194
O -2.632 0.992 0.316 0.850 -1.087 1.746
C -0.833 0.649 2.208 0.845 -0.102 -0.059
C -0.206 1.947 1.783 1.033 -0.126 2.249
C 0.422 0.688 1.309 -1.219 0.099 -1.119
C 0.342 0.372 -0.163 2.061 -0.850 2.138
C 1.290 -0.384 -0.726 0.361 -0.468 0.747
C 1.250 -0.709 -2.168 1.341 0.261 -1.280
C 2.596 -0.383 -2.866 -0.119 -0.380 0.451
O 3.663 -0.225 -2.316 -0.767 0.009 -0.346
O 2.461 -0.379 -4.216 -0.263 0.035 0.655
H -1.563 -1.602 0.383 -0.204 -0.077 0.543
H -3.313 -1.719 0.797 0.442 0.189 0.153
H -2.141 -1.981 2.056 0.659 -1.325 1.870
H -0.676 0.263 3.213 -0.169 0.244 -0.192
H 0.278 2.513 2.594 -0.240 -0.317 -0.570
H -0.747 2.521 1.105 -0.789 0.756 -1.115
H 1.280 0.350 1.841 0.561 -0.203 0.045
H -0.441 0.778 -0.709 -1.332 0.656 -0.892
H 2.134 -0.804 -0.113 -0.964 0.500 -0.737
H 0.484 -0.156 -2.708 -0.149 -0.002 0.127
H 1.098 -1.768 -2.404 -0.091 0.012 0.268
H 3.345 -0.208 -4.545 0.359 0.058 -0.283

C=C[C@@H](SC#N)C(=C)C

Energy above the relaxed shape: 0.520 eV

18
positions, forces
C -0.026 -1.559 -2.307 -0.007 -0.004 -0.044
C 0.349 -0.555 -1.518 0.021 0.042 0.028
C 0.329 -0.644 -0.027 0.016 0.005 -0.021
S 2.064 -0.472 0.619 -0.014 -0.005 0.008
C 2.320 1.141 0.198 0.008 0.007 -0.006
N 2.505 2.250 -0.095 -0.001 0.000 -0.001
C -0.590 0.309 0.691 -0.041 -0.256 0.086
C -1.183 1.321 0.055 -0.030 0.019 0.017
C -0.793 0.048 2.153 -1.152 -2.985 0.367
H -0.376 -2.497 -1.898 -0.004 -0.009 0.004
H 0.005 -1.465 -3.383 0.000 -0.003 0.022
H 0.705 0.376 -1.944 -0.009 -0.014 0.002
H 0.100 -1.669 0.277 -0.011 0.009 0.007
H -1.836 1.995 0.590 -0.016 0.000 0.004
H -1.041 1.501 -1.000 0.021 0.003 0.018
H -1.265 -1.160 2.345 1.404 3.566 -0.549
H 0.148 0.119 2.699 -0.078 -0.218 0.023
H -1.493 0.761 2.578 -0.106 -0.158 0.033

COCCN(C=O)Cc1ccc(F)cc1

Energy above the relaxed shape: 1.532 eV

29
positions, forces
C -1.683 -3.303 1.447 -0.422 -2.549 -2.911
O -1.140 -2.202 0.821 -1.196 1.810 -1.140
C -2.255 -1.335 0.327 2.643 1.284 2.465
C -1.595 -0.013 -0.223 -2.569 -1.234 0.933
N -0.922 0.754 0.754 1.266 0.502 0.936
C -1.565 1.695 1.519 -4.611 -2.648 -4.072
O -2.799 1.871 1.341 2.434 0.145 0.940
C 0.502 0.455 0.912 -1.433 0.816 5.552
C 1.345 0.830 -0.173 0.847 1.058 -2.484
C 1.328 2.105 -0.784 0.550 -0.480 -0.732
C 2.091 2.459 -1.922 -0.755 -4.381 3.029
C 2.881 1.436 -2.394 1.278 -1.291 0.301
F 3.687 1.752 -3.416 0.239 -0.180 -0.462
C 3.017 0.144 -1.815 -2.071 1.848 0.596
C 2.142 -0.137 -0.719 2.161 1.218 -2.320
H -2.266 -3.093 2.296 -0.918 0.465 1.096
H -2.324 -3.941 0.654 1.018 1.241 1.772
H -0.857 -3.940 1.712 0.254 -0.279 0.293
H -2.824 -1.843 -0.397 -0.657 -0.687 -1.009
H -2.841 -1.127 1.247 -0.066 0.121 -0.766
H -2.368 0.602 -0.656 -0.418 0.101 -0.152
H -0.941 -0.302 -0.980 1.325 -0.352 -1.232
H -0.984 2.213 2.167 1.869 1.658 2.165
H 0.764 1.064 1.882 -0.110 -0.746 -1.633
H 0.610 -0.579 1.322 0.056 0.578 -1.069
H 0.664 2.819 -0.406 -0.862 1.051 0.663
H 2.130 3.373 -2.336 -0.119 2.996 -1.318
H 3.678 -0.589 -2.213 0.334 -0.250 -0.285
H 2.189 -1.082 -0.306 -0.065 -1.816 0.845

CS[C@@H]1C(=O)OC[C@@H]1c1ccc(C#N)cc1

Energy above the relaxed shape: 11.247 eV

27
positions, forces
C 1.966 2.134 -2.274 -2.100 4.845 -0.545
S 0.733 1.571 -1.183 -0.924 -0.304 0.664
C 0.960 -0.229 -1.304 -1.150 0.629 -5.220
C 0.839 -0.615 -2.816 -1.014 1.970 -7.988
O 1.541 -0.484 -3.949 -3.273 -1.011 7.325
O -0.615 -0.865 -3.055 2.493 -0.102 0.920
C -1.236 -0.935 -1.780 0.676 -7.905 -1.032
C -0.112 -1.077 -0.805 1.353 -2.330 4.407
C -0.193 -0.690 0.731 -19.946 -1.867 -12.724
C -1.813 -0.402 1.070 3.513 -0.286 0.489
C -1.952 -0.102 2.517 -13.954 -2.203 -14.707
C -1.024 0.095 3.226 14.450 0.178 13.813
C -1.269 0.243 4.782 0.337 1.927 1.056
N -1.316 0.602 5.925 0.029 -1.467 -3.644
C 0.367 -0.273 3.011 0.129 1.796 -4.056
C 0.703 -0.470 1.429 6.229 3.351 16.458
H 1.817 2.176 -3.298 -0.451 -1.907 -2.174
H 1.992 3.313 -2.344 -0.435 -1.612 1.571
H 2.883 1.927 -1.955 3.780 -1.336 0.880
H 1.906 -0.538 -1.311 4.259 -0.941 2.101
H -2.096 -1.912 -1.711 2.702 2.720 -0.342
H -1.712 -0.142 -1.562 -3.698 5.962 0.883
H 0.210 -2.178 -0.707 -0.147 1.480 -0.781
H -2.618 -0.402 0.115 2.148 -0.121 3.486
H -3.010 0.068 2.691 0.263 0.085 0.999
H 1.243 -0.082 3.693 -1.507 -0.348 -0.561
H 1.593 -0.757 1.225 6.237 -1.207 -1.273

O=C1[C@@H](CO)CC[C@@H]1Oc1ccccc1

Energy above the relaxed shape: 1.439 eV

29
positions, forces
O 2.081 -0.030 0.624 -0.680 0.007 -0.015
C 1.044 -0.647 0.479 -0.223 0.150 0.515
C 0.909 -1.955 -0.215 1.764 -3.283 1.690
C 2.148 -2.903 0.237 -0.104 1.351 0.806
O 3.394 -2.440 -0.201 0.235 0.105 -0.606
C -0.426 -2.619 0.314 1.793 -0.404 -2.977
C -0.802 -1.694 1.397 -2.103 -3.613 3.776
C -0.390 -0.371 1.080 2.653 2.527 -1.278
O -1.164 0.139 -0.004 -0.426 -1.326 0.435
C -1.022 1.438 -0.336 -0.878 -0.160 -0.082
C -2.018 1.924 -1.212 -1.191 -3.583 -0.158
C -1.992 3.166 -1.647 -1.490 3.414 -1.876
C -0.996 4.059 -1.184 -2.147 1.692 -1.960
C -0.091 3.652 -0.305 1.092 -3.147 1.406
C -0.066 2.246 0.159 0.040 3.349 -1.121
H 1.005 -1.866 -1.264 -0.168 0.142 -1.130
H 2.213 -2.948 1.359 -0.661 -0.137 -0.736
H 2.108 -3.899 -0.169 -0.746 -0.350 -0.066
H 3.397 -1.496 -0.067 0.166 0.500 0.176
H -0.326 -3.716 0.512 0.082 1.130 0.347
H -1.035 -2.557 -0.578 -0.895 0.054 0.198
H -0.333 -2.145 2.382 -0.593 1.472 -1.663
H -1.878 -1.744 1.583 -0.006 0.129 0.113
H -0.332 0.322 1.893 -0.228 0.468 0.498
H -2.807 1.208 -1.584 1.037 0.778 0.634
H -2.820 3.569 -2.361 1.675 -0.869 1.342
H -1.074 5.099 -1.574 0.467 -0.861 0.524
H 0.687 4.288 -0.005 0.846 0.737 0.578
H 0.716 1.920 0.781 0.691 -0.276 0.631

O=C1CC(=O)N(OC(F)(F)F)C(=O)N1

Energy above the relaxed shape: 2.247 eV

17
positions, forces
O 2.232 2.684 0.944 -2.118 -2.768 -0.865
C 1.468 1.735 0.675 4.107 0.090 -0.479
C 0.037 1.708 0.921 1.227 0.360 4.248
C -0.710 0.434 0.927 7.288 0.590 -6.228
O -1.714 0.349 1.384 -8.199 -1.720 4.271
N -0.167 -0.510 -0.115 -0.773 -1.694 2.055
O -0.907 -1.825 -0.053 0.115 2.539 -2.185
C -1.684 -1.804 -1.259 -1.059 0.046 1.823
F -2.629 -0.741 -1.193 2.325 -2.262 -0.669
F -2.355 -2.958 -1.249 0.379 1.109 -0.041
F -0.942 -1.753 -2.349 -0.763 0.614 0.697
C 1.239 -0.729 -0.224 -0.215 -1.377 -3.010
O 1.647 -1.791 -0.797 -0.480 4.669 2.970
N 1.940 0.543 -0.001 -2.594 -1.783 0.651
H -0.081 2.093 1.997 0.036 -0.217 -1.569
H -0.295 2.455 0.293 -1.686 1.275 -1.455
H 2.864 0.357 -0.220 2.410 0.529 -0.217